Proton affinities (calculated, isolated molecules, 298.15 K, ±0.6 kcal/mol)

CC(=O)Nc1c[nH]c2ccccc12

ion formed: atom; proton affinity (kcal/mol)
CC(=[OH+])Nc1c[nH]c2ccccc12: O; 219.2

CC(=O)c1c[nH]c2ccccc12

CC(=[OH+])c1c[nH]c2ccccc12: O; 218.5